**Computed bond dissociation enthalpies (gas phase, 298.15 K, ±0.02 eV)**

**C#CC(C=C)OC=N**

bond: radicals formed; bond dissociation enthalpy (eV)
- C-C: [C]#C + C=C[CH]OC=N; 4.557
- C-C: C#C[CH]OC=N + vinyl radical, [CH]=C; 3.792
- C-O: C#C[CH]C=C + N=C[O]; 2.472
- C-O: C#CC([O])C=C + [CH]=N; 4.284
- C-H: [C]#CC(C=C)OC=N + hydrogen atom, [H]; 5.784
- C-H: C#C[C](C=C)OC=N + hydrogen atom, [H]; 3.420
- C-H: C#CC([C]=C)OC=N + hydrogen atom, [H]; 4.796
- C-H: [CH]=CC(C#C)OC=N + hydrogen atom, [H]; 4.863
- C-H: C#CC(C=C)O[C]=N + hydrogen atom, [H]; 4.381
- N-H: C#CC(C=C)OC=[N] + hydrogen atom, [H]; 4.315

**C#CCC(C=C)OC=N**

- C-C: [C]#C + [CH2]C(C=C)OC=N; 5.471
- C-C: C#C[CH2] + C=C[CH]OC=N; 2.738
- C-C: C#CC[CH]OC=N + vinyl radical, [CH]=C; 4.345
- C-O: C#CC[CH]C=C + N=C[O]; 2.972
- C-O: C#CCC([O])C=C + [CH]=N; 4.303
- C-H: [C]#CCC(C=C)OC=N + hydrogen atom, [H]; 5.783
- C-H: C#C[CH]C(C=C)OC=N + hydrogen atom, [H]; 3.937
- C-H: C#CC[C](C=C)OC=N + hydrogen atom, [H]; 3.721
- C-H: C#CCC([C]=C)OC=N + hydrogen atom, [H]; 4.783
- C-H: [CH]=CC(CC#C)OC=N + hydrogen atom, [H]; 4.839
- C-H: C#CCC(C=C)O[C]=N + hydrogen atom, [H]; 4.388
- N-H: C#CCC(C=C)OC=[N] + hydrogen atom, [H]; 4.307